# Isomers (computed, gas phase, 298.15 K)

## C5H10NOP (±1.5 kJ/mol)

isomer	relative enthalpy (kJ/mol)
CP(C)(=O)CCC#N	0
C=CC[P@H]NC(C)=O	128
CP(C)[C@](C)(O)C#N	158
CP(C)C[C@H](O)C#N	164
C=NC(=O)CP(C)C	172
N#CC[P@H]CCCO	187
NC(=O)[P@H]CC1CC1	190
N#CCC[P@H]CCO	190
CP(C)COCC#N	218
CP(C)/C=N/CC=O	225
CP(C)C1=NOCC1	290

## C13H19F3O6 (±1.3 kJ/mol)

isomer	relative enthalpy (kJ/mol)
O=C(O[C@]1(CCO)CCCCOC1)[C@@]1(OC(F)(F)F)CCO1	0
O=C(O[C@]1(CCO)CCCCOC1)[C@]1(OC(F)(F)F)CCO1	2

## C7H6O (±0.8 kJ/mol)

isomer	relative enthalpy (kJ/mol)
C#C/C=C\C=C\C=O	0
C#C/C=C/C=C/C=O	1
C#C/C=C\C=C/C=O	12
C#C/C=C/C=C\C=O	12

## C6H13BO4 (±0.9 kJ/mol)

isomer	relative enthalpy (kJ/mol)
OB(O)[C@H](O)[C@H](O)CC1CC1	0
OB(O)[C@H](O)[C@@H](O)CC1CC1	2